Bond lengths and angles, computed (isolated molecules, atoms numbered as in the SMILES, hydrogens last)

O=C(CB(O)O)CC(F)(F)F:

bond: length (Å)
O1=C2: 1.216
C2-C3: 1.501
C3-B4: 1.589
B4-O5: 1.353
B4-O6: 1.360
C2-C7: 1.520
C7-C8: 1.508
C8-F9: 1.335
C8-F10: 1.336
C8-F11: 1.338

angle: value (degrees)
O1-C2-C3: 122.3
O1-C2-C7: 118.8
C3-C2-C7: 118.9
C2-C3-B4: 114.7
C3-B4-O5: 122.8
C3-B4-O6: 116.9
O5-B4-O6: 120.3
C2-C7-C8: 113.1
C7-C8-F9: 110.7
C7-C8-F10: 111.5
C7-C8-F11: 112.4
F9-C8-F10: 107.6
F9-C8-F11: 107.2
F10-C8-F11: 107.2

C[C@@H]1CC[C@@H](CF)C1=O:

bond: length (Å)
C1-C2: 1.515
C2-C3: 1.529
C3-C4: 1.534
C4-C5: 1.529
C5-C6: 1.507
C6-F7: 1.391
C5-C8: 1.530
C8=O9: 1.206
C8-C2: 1.519

angle: value (degrees)
C1-C2-C3: 117.0
C1-C2-C8: 113.3
C3-C2-C8: 103.1
C2-C3-C4: 104.1
C3-C4-C5: 103.9
C4-C5-C6: 116.5
C4-C5-C8: 104.3
C6-C5-C8: 111.7
C5-C6-F7: 109.4
C5-C8-O9: 124.6
C5-C8-C2: 109.2
O9-C8-C2: 126.2